Tautomeric equilibria, computed (gas phase, 298.15 K, ±0.4 kcal/mol)

| tautomer A | tautomer B | ΔH (A to B) (kcal/mol) | ΔG (A to B) (kcal/mol) | B at equilibrium (%) |
| --- | --- | --- | --- | --- |
| N=c1nccc(CO)[nH]1 | Nc1nccc(CO)n1 | -19.0 | -18.9 | >99 |
| N=c1nc(CO)cc[nH]1 | Nc1nccc(CO)n1 | -15.6 | -15.8 | >99 |
| OCC=C1N=CC=CN1 | OCCc1ncccn1 | -21.8 | -21.5 | >99 |
| OCc1cc[nH]c(=S)n1 | OCc1ccnc(S)n1 | -5.2 | -5.6 | >99 |
| OCc1ccnc(=S)[nH]1 | OCc1ccnc(S)n1 | -8.8 | -8.8 | >99 |